Computed electron affinities of radicals (gas phase, 298.15 K, ±0.5 kcal/mol):

radical: anion; electron affinity (kcal/mol)
- [CH2]S(=O)(=O)OCF: [CH2-]S(=O)(=O)OCF; 61.3
- [CH2]S(=O)(=O)OCOC(F)(F)F: [CH2-]S(=O)(=O)OCOC(F)(F)F; 65.2
- [CH2]S(=O)(=O)OCS: [CH2-]S(=O)(=O)OCS; 61.8
- [CH2]S(=O)(=O)OC[SiH3]: [CH2-]S(=O)(=O)OC[SiH3]; 61.4
- [CH2]S(=O)(=O)OCc1ccc(N)cc1: [CH2-]S(=O)(=O)OCc1ccc(N)cc1; 54.0
- CS(=O)(=O)OCc1ccc([NH])cc1: CS(=O)(=O)OCc1ccc([NH-])cc1; 54.3
- [CH2]S(=O)(=O)OCc1ccccc1: [CH2-]S(=O)(=O)OCc1ccccc1; 56.8
- [CH2]S(=O)(=O)OCc1ccncc1: [CH2-]S(=O)(=O)OCc1ccncc1; 63.7
- [CH2]S(=O)(=O)OCc1ccc(C)cc1: [CH2-]S(=O)(=O)OCc1ccc(C)cc1; 55.8